**Vibrations of C=C(C)C(=C=O)CC(C)C, C9H14O (calculated, gas phase, harmonic)**

Frequencies (harmonic, cm-1): 43, 64, 80, 128, 140, 186, 222, 240, 276, 308, 316, 392, 417, 438, 463, 498, 562, 657, 718, 743, 830, 871, 886, 932, 941, 969, 976, 1022, 1068, 1094, 1149, 1168, 1203, 1254, 1310, 1344, 1370, 1375, 1396, 1406, 1420, 1422, 1450, 1483, 1492, 1495, 1500, 1505, 1510, 1517, 1674, 2160, 3022, 3024, 3026, 3030, 3043, 3069, 3090, 3096, 3102, 3111, 3116, 3137, 3158, 3246
Zero-point energy: 130.6 kcal/mol
Entropy at 298.15 K (vibrations below 60 cm^-1 counted as 60): 446.3 J/(mol K)
Rotational constants (GHz): 1.717, 0.921, 0.690